Distorted molecules, calculated positions (Å) and forces (kcal/mol/Å, ±0.2). Atoms in the order of the SMILES, hydrogens last

Nc1ccc(-c2ccc([C@@H]3CO3)cc2)cc1

Energy above the relaxed shape: 38.8 kcal/mol

atom x y z Fx Fy Fz
N1 0.710 -1.005 -5.497 130.3 27.9 135.1
C2 0.557 -0.807 -4.083 -26.5 5.5 -19.1
C3 -0.642 -0.202 -3.664 -1.3 -1.0 55.9
C4 -0.849 0.004 -2.252 21.6 -1.6 -34.5
C5 0.153 -0.303 -1.301 -9.8 -10.5 -71.5
C6 -0.080 -0.069 0.062 2.6 19.4 86.9
C7 0.955 0.349 0.918 37.8 -8.5 -15.1
C8 0.776 0.565 2.288 37.7 0.5 -20.0
C9 -0.454 0.365 2.876 -4.1 -12.0 -36.8
C10 -0.639 0.587 4.256 -22.7 39.4 83.4
C11 -0.245 1.846 4.965 55.5 9.5 -60.9
O12 0.490 0.635 5.160 -14.9 -5.6 -5.9
C13 -1.527 -0.079 2.113 83.8 17.1 -88.3
C14 -1.303 -0.235 0.693 -49.0 -15.3 7.3
C15 1.339 -0.896 -1.766 -80.3 26.5 -76.0
C16 1.523 -1.180 -3.109 -9.2 6.3 -34.7
H17 1.303 -1.753 -5.666 26.8 -32.2 -16.3
H18 -0.037 -1.014 -5.994 -138.3 -1.3 -83.7
H19 -1.467 0.068 -4.331 13.4 -3.0 0.3
H20 -1.758 0.495 -1.923 1.2 -2.9 -1.1
H21 1.969 0.381 0.405 -26.7 9.1 26.8
H22 1.637 0.839 2.921 -13.6 -2.7 -10.1
H23 -1.568 0.213 4.676 6.1 -14.5 2.9
H24 0.328 2.585 4.337 -13.5 -17.9 11.8
H25 -0.643 2.326 5.809 -25.4 -2.0 25.3
H26 -2.450 -0.156 2.505 -68.1 -12.8 28.4
H27 -2.125 -0.572 0.003 13.0 7.1 26.5
H28 2.063 -1.163 -1.164 78.0 -29.4 74.8
H29 2.421 -1.683 -3.481 -4.5 4.8 8.4

C=CCCC(=O)C(=O)CSC

Energy above the relaxed shape: 6.0 kcal/mol

atom x y z Fx Fy Fz
C1 -3.080 -1.836 -0.299 -14.5 -5.4 -8.3
C2 -1.816 -2.274 -0.377 -23.8 14.9 -8.4
C3 -0.641 -1.367 -0.419 -9.9 24.0 3.2
C4 0.246 -1.609 0.788 -11.7 0.7 6.0
C5 1.422 -0.738 0.724 31.4 -20.0 1.5
O6 2.543 -1.165 0.487 -10.2 13.9 0.9
C7 1.221 0.719 1.061 54.5 27.1 -33.0
O8 0.302 1.124 1.689 -44.8 5.1 29.8
C9 2.232 1.696 0.452 20.4 -4.1 19.4
S10 1.736 1.927 -1.237 -4.4 -0.9 -21.4
C11 0.218 2.884 -1.028 15.3 -4.3 41.9
H12 -3.940 -2.536 -0.351 18.0 12.3 4.7
H13 -3.335 -0.767 -0.290 6.1 -12.4 2.8
H14 -1.647 -3.328 -0.466 4.8 -10.6 1.8
H15 -0.054 -1.504 -1.319 1.9 -3.8 -6.6
H16 -0.980 -0.301 -0.420 3.7 -18.3 -0.6
H17 -0.310 -1.357 1.690 -2.5 -3.6 1.3
H18 0.575 -2.635 0.807 2.8 -7.8 3.0
H19 3.261 1.278 0.419 -17.2 1.9 -1.2
H20 2.284 2.661 0.988 -7.3 -12.5 -2.3
H21 -0.464 2.348 -0.357 1.6 4.6 -4.0
H22 -0.236 3.028 -1.963 -10.8 1.5 -29.9
H23 0.473 3.852 -0.591 -3.4 -2.3 -0.8

O=C(O)COCOCCl

Energy above the relaxed shape: 115.0 kcal/mol

atom x y z Fx Fy Fz
O1 0.744 2.832 -1.718 -18.2 -128.7 -1.2
C2 0.568 1.554 -1.678 -3.9 102.0 6.3
O3 0.026 0.852 -2.714 164.2 -290.6 309.9
C4 0.898 0.781 -0.413 106.1 0.3 63.3
O5 0.777 -0.707 -0.423 -92.0 118.9 -5.2
C6 -0.740 -0.741 -0.252 72.2 -118.3 99.7
O7 -1.134 -0.551 1.162 17.5 11.0 30.3
C8 -0.397 -1.215 2.170 49.8 -65.3 -192.5
Cl9 -0.864 -2.971 2.340 4.4 10.3 -7.4
H10 -0.240 1.397 -3.196 -151.4 309.6 -289.5
H11 0.570 1.332 0.687 4.8 -36.9 -80.4
H12 2.070 0.879 -0.309 -48.1 5.9 -8.7
H13 -1.454 -0.036 -0.609 5.6 3.3 -40.8
H14 -0.655 -1.859 -0.281 -48.9 17.7 -30.0
H15 -0.370 -0.929 3.068 -36.6 76.2 156.4
H16 0.709 -1.153 1.940 -25.6 -15.3 -10.1

C=C[C@@H](O/C=C\CC#N)C1CCC1

Energy above the relaxed shape: 45.4 kcal/mol

atom x y z Fx Fy Fz
C1 2.511 0.998 -1.505 -15.2 -33.1 -38.4
C2 1.356 0.269 -1.429 45.5 73.1 121.6
C3 0.706 0.213 0.042 -39.7 -126.2 -109.9
O4 -0.722 0.596 -0.060 65.7 -20.4 24.0
C5 -0.798 1.932 -0.191 104.1 -25.2 15.4
C6 -1.914 2.438 -0.479 -115.7 123.8 -19.8
C7 -3.227 1.668 -0.630 15.8 25.0 -3.0
C8 -3.846 1.989 -1.931 -7.5 -5.7 11.9
N9 -4.393 2.232 -2.921 4.2 0.5 0.8
C10 0.681 -1.373 0.403 -42.2 55.8 -54.7
C11 1.967 -2.094 0.757 -6.0 -4.9 -35.4
C12 1.189 -2.730 1.873 36.0 -107.1 32.2
C13 0.204 -1.672 1.779 -76.0 38.7 55.5
H14 3.022 1.406 -0.612 -11.9 -2.8 -18.8
H15 2.988 1.032 -2.523 -2.7 6.0 31.6
H16 0.858 -0.213 -2.185 -23.1 -21.2 -40.9
H17 1.299 0.654 0.764 16.5 37.6 34.2
H18 0.179 2.489 -0.102 -31.8 -11.1 -1.2
H19 -1.957 3.616 -0.542 -1.8 -59.7 -0.1
H20 -3.917 1.847 0.197 -1.2 11.0 -5.7
H21 -3.031 0.628 -0.552 6.5 -23.8 -7.5
H22 0.034 -1.954 -0.397 30.8 28.2 33.6
H23 2.379 -2.649 -0.061 9.3 -15.1 -2.6
H24 2.684 -1.422 1.104 29.8 27.3 15.0
H25 1.701 -2.927 2.842 -5.2 7.6 -14.1
H26 0.813 -3.773 1.557 5.7 37.5 7.7
H27 -0.846 -1.951 1.914 1.8 -0.9 -4.4
H28 0.326 -0.856 2.563 8.0 -14.9 -27.1

NCC=C=CCc1ccncc1

Energy above the relaxed shape: 237.3 kcal/mol

atom x y z Fx Fy Fz
N1 -1.530 0.296 2.304 -83.0 65.0 -54.0
C2 -2.522 0.302 1.108 561.9 -224.4 -129.0
C3 -1.811 1.321 0.222 8.6 -201.6 -213.2
C4 -1.247 0.808 -1.216 -152.5 108.8 296.3
C5 -0.813 0.426 -2.304 14.4 -10.2 56.8
C6 0.517 0.067 -2.134 163.5 -89.3 -183.7
C7 1.424 -0.335 -0.946 -134.0 -21.6 -54.6
C8 1.004 -1.508 -0.357 51.3 -36.4 116.4
C9 1.418 -1.702 1.070 10.0 -21.0 -43.2
N10 2.194 -0.825 1.794 -20.0 -19.6 -18.3
C11 2.522 0.258 1.132 -22.8 128.0 -16.1
C12 1.973 0.574 -0.179 94.6 117.7 15.1
H13 -1.943 -0.152 3.033 -13.9 -41.7 57.3
H14 -0.658 0.024 2.017 51.4 -27.5 -12.0
H15 -3.208 0.686 1.288 -467.2 211.3 131.3
H16 -2.324 -0.674 0.546 -42.1 27.9 20.1
H17 -1.451 2.175 0.456 46.8 131.7 43.5
H18 -1.341 0.711 -3.075 -43.1 13.9 -112.7
H19 1.034 0.743 -2.957 -0.5 -18.0 46.1
H20 0.532 -0.919 -2.944 13.2 37.9 49.1
H21 0.566 -2.363 -0.815 -13.8 -1.9 -12.0
H22 1.246 -2.698 1.583 -2.2 33.3 -16.3
H23 2.880 1.398 1.659 -9.7 -93.6 -21.4
H24 2.180 1.670 -0.783 -11.0 -68.9 54.5

CC[C@H]1CC[C@@H](C2CC2)CC1

Energy above the relaxed shape: 3.7 kcal/mol

atom x y z Fx Fy Fz
C1 1.055 -2.727 -2.589 24.0 42.5 -23.0
C2 -0.084 -2.295 -1.676 1.2 2.1 -0.8
C3 0.354 -1.466 -0.472 0.3 0.3 0.2
C4 0.976 -0.130 -0.878 -0.1 -0.1 -0.3
C5 1.372 0.707 0.337 0.3 -0.7 0.3
C6 0.199 0.945 1.290 -0.3 -0.1 0.1
C7 -0.820 1.894 0.705 0.0 -0.2 0.2
C8 -1.670 2.710 1.635 0.5 -0.1 1.0
C9 -0.587 3.371 0.822 0.5 0.3 0.1
C10 -0.427 -0.394 1.687 0.1 0.2 0.2
C11 -0.823 -1.227 0.472 0.2 0.1 -0.2
H12 0.690 -3.365 -3.393 1.0 2.0 -0.9
H13 1.806 -3.290 -2.033 1.2 2.0 -0.7
H14 1.601 -1.788 -3.094 -27.5 -48.4 25.3
H15 -0.818 -1.719 -2.247 0.0 -0.2 0.0
H16 -0.607 -3.183 -1.311 0.4 -0.4 -0.4
H17 1.115 -2.036 0.078 0.1 -0.1 0.0
H18 1.853 -0.293 -1.505 -0.3 0.1 0.4
H19 0.253 0.420 -1.490 0.0 0.1 0.0
H20 1.783 1.665 0.016 0.3 0.4 -0.1
H21 2.166 0.183 0.878 -0.4 0.2 -0.2
H22 0.587 1.423 2.196 0.0 0.1 0.1
H23 -1.307 1.570 -0.205 0.0 -0.1 -0.3
H24 -1.493 2.591 2.695 -0.1 0.0 -0.4
H25 -2.696 2.904 1.365 -0.6 0.1 -0.2
H26 0.304 3.689 1.346 -0.2 -0.1 -0.2
H27 -0.886 4.009 0.005 0.0 0.1 -0.1
H28 -1.296 -0.218 2.325 0.0 0.0 0.1
H29 0.298 -0.960 2.281 -0.1 0.0 -0.2
H30 -1.233 -2.186 0.796 -0.1 0.0 -0.1
H31 -1.619 -0.720 -0.082 -0.2 -0.1 0.0

CC/N=C\c1ccc(F)cc1

Energy above the relaxed shape: 25.7 kcal/mol

atom x y z Fx Fy Fz
C1 1.013 2.339 2.383 28.6 47.3 -18.8
C2 0.083 1.350 1.727 83.7 -17.4 -19.0
N3 0.625 0.001 2.049 -16.6 2.7 -1.6
C4 0.580 -0.914 1.165 -10.6 -4.9 -16.9
C5 0.009 -0.940 -0.232 61.6 -24.1 33.3
C6 -1.098 -0.288 -0.573 -92.7 55.6 16.6
C7 -1.632 -0.365 -1.838 -29.7 15.3 -41.0
C8 -1.019 -1.062 -2.836 64.4 -62.9 -29.0
F9 -1.467 -1.134 -4.145 0.2 11.3 39.8
C10 0.163 -1.862 -2.562 -52.2 87.3 119.6
C11 0.664 -1.739 -1.182 3.7 -28.8 -57.7
H12 2.053 2.284 2.007 -13.1 -7.3 -7.0
H13 1.168 2.150 3.418 -10.7 -2.2 23.1
H14 0.759 3.439 2.217 -3.6 -34.4 6.9
H15 0.153 1.470 0.654 -10.3 7.9 -6.2
H16 -0.869 1.493 2.080 -55.9 -1.0 17.6
H17 0.969 -1.898 1.393 10.1 -0.4 11.7
H18 -1.772 0.317 0.140 37.3 -25.7 -20.0
H19 -2.537 0.162 -2.137 3.1 -0.4 9.3
H20 0.691 -2.379 -3.244 32.1 -39.3 -54.0
H21 1.586 -2.341 -0.907 -29.3 21.2 -6.7

[SiH3][C@@H]1N[C@H]1S

Energy above the relaxed shape: 18.4 kcal/mol

atom x y z Fx Fy Fz
Si1 -0.208 -1.479 1.206 48.3 11.2 12.5
C2 -0.049 -0.476 -0.355 35.4 54.1 49.9
N3 1.208 0.420 -0.398 -68.9 -21.2 169.9
C4 -0.063 1.066 -0.301 -31.6 -23.2 52.2
S5 -0.816 1.775 -1.684 -18.0 0.7 -27.6
H6 -1.533 -1.952 1.383 -25.5 -9.9 2.5
H7 0.215 -0.619 2.384 -8.2 -6.8 -13.5
H8 0.782 -2.622 1.188 -12.1 7.9 -2.6
H9 -0.302 -0.903 -1.253 -14.5 -17.0 -49.7
H10 1.526 0.454 -1.239 56.0 8.1 -156.3
H11 -0.453 1.521 0.696 32.4 -17.8 -38.5
H12 -0.268 2.969 -1.598 6.8 13.9 1.2